Bond lengths and angles of Cc1ccc(N(CC=O)CN(C)CCCO)c(C)c1 (computed, gas phase, atoms numbered as in the SMILES, hydrogens last)

bond: length (Å)
C1-C2: 1.502
C2:C3: 1.396
C3:C4: 1.385
C4:C5: 1.397
C5-N6: 1.445
N6-C7: 1.454
C7-C8: 1.511
C8=O9: 1.205
N6-C10: 1.456
C10-N11: 1.447
N11-C12: 1.458
N11-C13: 1.464
C13-C14: 1.523
C14-C15: 1.521
C15-O16: 1.415
C5:C17: 1.397
C17-C18: 1.502
C17:C19: 1.398
C19:C2: 1.389

angle: value (degrees)
C1-C2-C3: 120.8
C1-C2-C19: 121.1
C3-C2-C19: 118.1
C2-C3-C4: 120.3
C3-C4-C5: 121.0
C4-C5-N6: 120.2
C4-C5-C17: 119.7
N6-C5-C17: 120.1
C5-N6-C7: 112.5
C5-N6-C10: 111.8
C7-N6-C10: 111.3
N6-C7-C8: 110.8
C7-C8-O9: 123.3
N6-C10-N11: 110.5